A distorted molecule: computed positions (Å) and forces (meV/Å, ±9); atoms in the order of the SMILES, hydrogens last

## N#CC/C=C/C=C/C=C/Cl

Energy above the relaxed shape: 1618 meV

Positions:
N1 3.956 -0.733 -1.440
C2 2.941 -0.359 -2.023
C3 1.794 0.043 -2.883
C4 0.589 0.210 -2.056
C5 0.610 -0.011 -0.692
C6 -0.699 0.146 0.129
C7 -0.759 -0.071 1.390
C8 -2.036 0.072 2.220
C9 -2.039 -0.087 3.488
Cl10 -3.531 0.115 4.302
H11 2.123 0.936 -3.295
H12 1.636 -0.751 -3.610
H13 -0.265 0.507 -2.529
H14 1.407 -0.246 -0.169
H15 -1.672 0.572 -0.422
H16 0.107 -0.460 1.951
H17 -2.906 0.517 1.647
H18 -1.213 -0.430 4.012

Forces:
N1 -5524 2091 -2963
C2 5437 -2323 2379
C3 854 -1868 1590
C4 1769 -945 4025
C5 -6848 1999 -3347
C6 51 1642 -5701
C7 -1335 -1138 4957
C8 1215 1641 -5702
C9 -1665 -221 1719
Cl10 -187 45 799
H11 245 1670 -1391
H12 179 207 -335
H13 -2224 651 -1066
H14 3901 -1253 2228
H15 2330 -1088 1036
H16 -325 270 -353
H17 949 -876 895
H18 1177 -505 1229